Bond lengths and angles, calculated (isolated molecules, atoms numbered as in the SMILES, hydrogens last)

**NCC(Cl)Cl**

bond,length (Å)
N1-C2,1.442
C2-C3,1.525
C3-Cl4,1.776
C3-Cl5,1.776

angle,value (degrees)
N1-C2-C3,116.5
C2-C3-Cl4,110.7
C2-C3-Cl5,110.7
Cl4-C3-Cl5,110.1

**OCC[C@H]1CCC[C@H]1/C=N/O**

bond,length (Å)
O1-C2,1.416
C2-C3,1.521
C3-C4,1.521
C4-C5,1.535
C5-C6,1.545
C6-C7,1.543
C7-C8,1.532
C8-C9,1.497
C9=N10,1.274
N10-O11,1.404
C8-C4,1.546

angle,value (degrees)
O1-C2-C3,114.5
C2-C3-C4,115.2
C3-C4-C5,113.4
C3-C4-C8,117.0
C5-C4-C8,103.0
C4-C5-C6,106.0
C5-C6-C7,105.6
C6-C7-C8,105.0
C7-C8-C9,110.6
C7-C8-C4,101.7
C9-C8-C4,111.8
C8-C9-N10,120.1
C9-N10-O11,111.1

**OCC[C@H]1CCC[C@@H]1/C=N\O**

bond,length (Å)
O1-C2,1.416
C2-C3,1.521
C3-C4,1.527
C4-C5,1.527
C5-C6,1.538
C6-C7,1.549
C7-C8,1.535
C8-C9,1.488
C9=N10,1.277
N10-O11,1.416
C8-C4,1.543

angle,value (degrees)
O1-C2-C3,114.2
C2-C3-C4,116.6
C3-C4-C5,116.9
C3-C4-C8,116.4
C5-C4-C8,101.3
C4-C5-C6,104.3
C5-C6-C7,105.6
C6-C7-C8,105.4
C7-C8-C9,113.3
C7-C8-C4,102.6
C9-C8-C4,112.2
C8-C9-N10,128.9
C9-N10-O11,111.8

**c1cc2c([nH]1)CCC[C@H]2/N=N/[C@@H]1NCCCO[C@@H]2CCCS[C@H]21**

bond,length (Å)
C1:C2,1.371
C2:C3,1.426
C3:C4,1.373
C4:N5,1.368
C4-C6,1.489
C6-C7,1.530
C7-C8,1.528
C8-C9,1.529
C9-N10,1.480
N10=N11,1.234
N11-C12,1.486
C12-N13,1.441
N13-C14,1.457
C14-C15,1.521
C15-C16,1.518
C16-O17,1.419
O17-C18,1.416
C18-C19,1.522
C19-C20,1.521
C20-C21,1.517
C21-S22,1.806
S22-C23,1.826
N5:C1,1.375
C23-C12,1.542
C9-C3,1.493
C23-C18,1.535

angle,value (degrees)
C2-C1-N5,108.0
C1-C2-C3,107.0
C2-C3-C4,107.7
C2-C3-C9,129.8
C4-C3-C9,122.5
C3-C4-N5,107.6
C3-C4-C6,126.4
N5-C4-C6,126.0
C4-N5-C1,109.7
C4-C6-C7,108.4
C6-C7-C8,111.4
C7-C8-C9,112.5
C8-C9-N10,108.2
C8-C9-C3,110.3

**CO[C@H]1CCN[C@H](S)[C@]1(F)B(O)O**

bond,length (Å)
C1-O2,1.417
O2-C3,1.416
C3-C4,1.523
C4-C5,1.520
C5-N6,1.470
N6-C7,1.466
C7-S8,1.806
C7-C9,1.529
C9-F10,1.409
C9-B11,1.609
B11-O12,1.351
B11-O13,1.355
C9-C3,1.538

angle,value (degrees)
C1-O2-C3,114.4
O2-C3-C4,107.2
O2-C3-C9,110.8
C4-C3-C9,110.2
C3-C4-C5,110.1
C4-C5-N6,108.7
C5-N6-C7,111.5
N6-C7-S8,110.8
N6-C7-C9,106.9
S8-C7-C9,114.3
C7-C9-F10,108.0
C7-C9-B11,112.7
C7-C9-C3,108.4
F10-C9-B11,107.6